Heats of reaction (calculated, isolated molecules, 298.15 K, from a machine-learned potential, ±0.6 kcal/mol):

reaction: reaction enthalpy (kcal/mol)
- COC1CC(Br)C(=O)O1 + Cl (hydrogen chloride) ⇌ COC1CC(Cl)C(=O)O1 + Br (hydrogen bromide): 2.1
- COC1CC(Br)C(=O)O1 + N (ammonia) ⇌ COC1CC(N)C(=O)O1 + Br (hydrogen bromide): 0.0
- COC1CC(Br)C(=O)O1 + ClCl (chlorine) ⇌ COC1OC(=O)C(Br)C1Cl + Cl (hydrogen chloride): -26.1
- COC1CC(Br)C(=O)O1 ⇌ COC1C=CC(=O)O1 + Br (hydrogen bromide): 12.7
- COC1CC(Br)C(=O)O1 + ClCl (chlorine) ⇌ COC1(Cl)CC(Br)C(=O)O1 + Cl (hydrogen chloride): -30.7